Electron affinities of radicals (calculated, gas phase, 298.15 K, ±0.5 kcal/mol)

radical	anion	electron affinity (kcal/mol)
CC(C)C1CCCC(C(F)(F)F)[N]1	CC(C)C1CCCC(C(F)(F)F)[N-]1	34.1
CC(C)C1CCCC(C(N)=O)[N]1	CC(C)C1CCCC(C(N)=O)[N-]1	34.9
CC(C)C1CCCC(C([NH])=O)N1	CC(C)C1CCCC(C([NH-])=O)N1	69.9